Computed geometry (gas phase, Å, at the energy minimum)

C=CC(O)(O)COC(F)(F)F, C5H7F3O3:

Rotational constants (GHz): 2.371, 0.551, 0.538

18
C=CC(O)(O)COC(F)(F)F C5H7F3O3
C -0.40 -0.65 -2.86
C -0.35 0.29 -1.91
C -0.67 0.04 -0.46
O -1.63 0.96 -0.01
O -1.11 -1.27 -0.31
C 0.57 0.28 0.39
O 0.24 -0.12 1.72
C 1.17 0.14 2.65
F 0.74 -0.33 3.80
F 1.40 1.45 2.78
F 2.35 -0.43 2.37
H -0.18 -0.40 -3.88
H -0.67 -1.66 -2.62
H -0.08 1.31 -2.14
H -2.43 0.81 -0.52
H -1.20 -1.44 0.63
H 1.40 -0.32 0.01
H 0.83 1.34 0.37

C=CC(O)(O)CS, C4H8O2S:

Rotational constants (GHz): 4.400, 1.285, 1.246

15
C=CC(O)(O)CS C4H8O2S
C -2.11 0.33 -1.01
C -1.35 0.04 0.04
C 0.12 -0.26 -0.02
O 0.52 -0.29 -1.35
O 0.38 -1.49 0.62
C 0.91 0.79 0.78
S 2.70 0.57 0.64
H -1.69 0.37 -2.00
H -3.17 0.52 -0.90
H -1.77 -0.00 1.04
H 1.49 -0.28 -1.35
H -0.06 -2.17 0.11
H 0.69 1.77 0.37
H 0.61 0.76 1.82
H 2.73 -0.64 1.20

C=CC(O)(O)C[S@](C)=O, C5H10O3S:

Rotational constants (GHz): 2.780, 0.894, 0.835

19
C=CC(O)(O)C[S@](C)=O C5H10O3S
C -0.54 2.18 -2.13
C -0.96 1.29 -1.23
C -0.07 0.61 -0.23
O 1.18 1.20 -0.27
O -0.65 0.73 1.06
C -0.02 -0.89 -0.54
S 1.10 -1.88 0.49
C 0.11 -2.04 1.97
O 2.26 -1.00 0.84
H 0.51 2.46 -2.17
H -1.22 2.65 -2.82
H -2.01 1.01 -1.17
H 1.79 0.61 0.22
H -0.60 1.66 1.29
H 0.36 -1.00 -1.56
H -1.01 -1.34 -0.48
H 0.71 -2.62 2.66
H -0.80 -2.58 1.72
H -0.12 -1.05 2.36

C=CC(O)(O)Cc1cccs1, C8H10O2S:

Rotational constants (GHz): 2.388, 0.574, 0.523

21
C=CC(O)(O)Cc1cccs1 C8H10O2S
C 2.69 -2.07 -1.18
C 1.84 -1.84 -0.19
C 1.09 -0.54 -0.02
O 1.16 -0.24 1.35
O 1.64 0.50 -0.78
C -0.36 -0.69 -0.49
C -1.22 0.48 -0.11
C -2.01 0.59 1.00
C -2.67 1.85 1.10
C -2.36 2.66 0.04
S -1.27 1.92 -1.04
H 3.19 -3.03 -1.27
H 2.90 -1.32 -1.93
H 1.62 -2.59 0.56
H 0.53 0.48 1.52
H 2.52 0.67 -0.43
H -0.77 -1.59 -0.03
H -0.34 -0.84 -1.57
H -2.12 -0.21 1.72
H -3.33 2.13 1.89
H -2.72 3.66 -0.15

C=CCC(O)(O)CB(O)O, C5H11BO4:

Rotational constants (GHz): 2.038, 0.822, 0.723

21
C=CCC(O)(O)CB(O)O C5H11BO4
C 0.51 -2.84 -0.97
C 0.36 -1.64 -1.54
C 0.67 -0.35 -0.85
C -0.60 0.39 -0.44
O -1.31 0.62 -1.64
O -1.38 -0.41 0.43
C -0.31 1.68 0.30
B 0.41 1.52 1.71
O 1.26 2.50 2.11
O 0.18 0.46 2.52
H 0.25 -3.75 -1.49
H 0.92 -2.93 0.03
H -0.06 -1.58 -2.54
H 1.26 -0.54 0.04
H 1.24 0.30 -1.51
H -2.09 1.13 -1.42
H -1.47 -1.28 0.02
H 0.27 2.34 -0.35
H -1.26 2.19 0.48
H 1.60 2.32 3.00
H -0.45 -0.14 2.11

C=CCC(O)(O)CP(C)C, C7H15O2P:

Rotational constants (GHz): 2.628, 0.552, 0.520

25
C=CCC(O)(O)CP(C)C C7H15O2P
C -0.08 -1.90 -3.55
C -0.90 -1.77 -2.50
C -1.04 -0.51 -1.71
C -0.35 -0.63 -0.35
O 1.03 -0.88 -0.50
O -0.98 -1.70 0.31
C -0.46 0.66 0.46
P 0.32 0.50 2.13
C 2.02 1.11 1.78
C -0.39 2.01 2.90
H 0.02 -2.83 -4.08
H 0.51 -1.06 -3.90
H -1.47 -2.63 -2.17
H -2.09 -0.29 -1.54
H -0.58 0.32 -2.24
H 1.11 -1.63 -1.10
H -0.62 -1.73 1.21
H -1.52 0.86 0.62
H -0.02 1.49 -0.09
H 2.56 1.22 2.71
H 2.00 2.07 1.26
H 2.53 0.38 1.16
H -1.45 1.86 3.08
H 0.10 2.19 3.86
H -0.25 2.89 2.27